Conformers of CCOc1csc(Br)c1S(N)(=O)=O (computed, isolated molecules, atoms numbered as in the SMILES, hydrogens last, ±0.4 kJ/mol)

conformer: shape, energy above the lowest (kJ/mol)
1: C1-C2-O3-C4 177°; C2-O3-C4-C5 6°; C7-C9-S10-N11 131°; C9-S10-N11-H20 59°, 0.00
2: C1-C2-O3-C4 -75°; C2-O3-C4-C5 -13°; C7-C9-S10-N11 -130°; C9-S10-N11-H20 72°, 4.51
3: C1-C2-O3-C4 -179°; C2-O3-C4-C5 -2°; C7-C9-S10-N11 -63°; C9-S10-N11-H20 66°, 11.07
4: C1-C2-O3-C4 168°; C2-O3-C4-C5 102°; C7-C9-S10-N11 64°; C9-S10-N11-H20 -66°, 13.49
5: C1-C2-O3-C4 168°; C2-O3-C4-C5 101°; C7-C9-S10-N11 64°; C9-S10-N11-H20 -115°, 16.87